**Computed tautomeric equilibria (gas phase, 298.15 K, machine-learned potential, ±0.02 eV)**

{"tautomer_a": "CC(C)CC=NC=[N+]([O-])O", "tautomer_b": "CC(C)CC=NC[N+](=O)[O-]", "delta_h_a_to_b_ev": -0.333, "delta_g_a_to_b_ev": -0.356}